Conformers, calculated (isolated molecules, atoms numbered as in the SMILES, hydrogens last, ±0.1 kcal/mol)

N#Cc1ccc(CC(O)(O)C(F)(F)F)cc1:

{"conformer": "1", "shape": "C5-C6-C7-C8 82°; C6-C7-C8-O9 54°; C7-C8-O9-H21 -51°; C7-C8-O10-H22 174°; C7-C8-C11-F12 55°", "relative_energy_kcal_per_mol": 0.00}
{"conformer": "2", "shape": "C5-C6-C7-C8 -90°; C6-C7-C8-O9 62°; C7-C8-O9-H21 175°; C7-C8-O10-H22 -175°; C7-C8-C11-F12 -61°", "relative_energy_kcal_per_mol": 2.34}
{"conformer": "3", "shape": "C5-C6-C7-C8 -73°; C6-C7-C8-O9 -175°; C7-C8-O9-H21 177°; C7-C8-O10-H22 70°; C7-C8-C11-F12 74°", "relative_energy_kcal_per_mol": 2.70}
{"conformer": "4", "shape": "C5-C6-C7-C8 -108°; C6-C7-C8-O9 -58°; C7-C8-O9-H21 -170°; C7-C8-O10-H22 -67°; C7-C8-C11-F12 62°", "relative_energy_kcal_per_mol": 3.38}
{"conformer": "5", "shape": "C5-C6-C7-C8 -89°; C6-C7-C8-O9 64°; C7-C8-O9-H21 -51°; C7-C8-O10-H22 55°; C7-C8-C11-F12 -180°", "relative_energy_kcal_per_mol": 4.29}

N#Cc1ccc(CC(O)(O)O)cc1:

{"conformer": "1", "shape": "C5-C6-C7-C8 94°; C6-C7-C8-O9 -59°; C7-C8-O9-H18 60°; C7-C8-O10-H19 101°; C7-C8-O11-H20 171°", "relative_energy_kcal_per_mol": 0.00}
{"conformer": "2", "shape": "C5-C6-C7-C8 -96°; C6-C7-C8-O9 -67°; C7-C8-O9-H18 174°; C7-C8-O10-H19 71°; C7-C8-O11-H20 -54°", "relative_energy_kcal_per_mol": 1.21}

N#Cc1ccc(CC(O)(O)c2ccccc2)cc1:

{"conformer": "1", "shape": "C5-C6-C7-C8 95°; C6-C7-C8-O9 -54°; C7-C8-O9-H23 56°; C7-C8-O10-H24 179°; C7-C8-C11-C12 101°", "relative_energy_kcal_per_mol": 0.00}
{"conformer": "2", "shape": "C5-C6-C7-C8 -96°; C6-C7-C8-O9 176°; C7-C8-O9-H23 59°; C7-C8-O10-H24 176°; C7-C8-C11-C12 -88°", "relative_energy_kcal_per_mol": 0.03}
{"conformer": "3", "shape": "C5-C6-C7-C8 -82°; C6-C7-C8-O9 -175°; C7-C8-O9-H23 -59°; C7-C8-O10-H24 -176°; C7-C8-C11-C12 90°", "relative_energy_kcal_per_mol": 0.04}
{"conformer": "4", "shape": "C5-C6-C7-C8 95°; C6-C7-C8-O9 -177°; C7-C8-O9-H23 175°; C7-C8-O10-H24 64°; C7-C8-C11-C12 -77°", "relative_energy_kcal_per_mol": 0.42}

N#Cc1ccc(CC(O)(O)c2ccco2)cc1:

{"conformer": "1", "shape": "C5-C6-C7-C8 84°; C6-C7-C8-O9 57°; C7-C8-O9-H22 -58°; C7-C8-O10-H23 -177°; C7-C8-C11-C12 -125°", "relative_energy_kcal_per_mol": 0.00}
{"conformer": "2", "shape": "C5-C6-C7-C8 -86°; C6-C7-C8-O9 -59°; C7-C8-O9-H22 -66°; C7-C8-O10-H23 -172°; C7-C8-C11-C12 -121°", "relative_energy_kcal_per_mol": 0.42}
{"conformer": "3", "shape": "C5-C6-C7-C8 -94°; C6-C7-C8-O9 174°; C7-C8-O9-H22 54°; C7-C8-O10-H23 -179°; C7-C8-C11-C12 -108°", "relative_energy_kcal_per_mol": 0.73}

N#Cc1ccc(CC(O)O)cc1:

{"conformer": "1", "shape": "C5-C6-C7-C8 -95°; C6-C7-C8-O9 -67°; C7-C8-O9-H18 178°; C7-C8-O10-H19 -56°", "relative_energy_kcal_per_mol": 0.00}
{"conformer": "2", "shape": "C5-C6-C7-C8 -99°; C6-C7-C8-O9 170°; C7-C8-O9-H18 60°; C7-C8-O10-H19 176°", "relative_energy_kcal_per_mol": 0.86}
{"conformer": "3", "shape": "C5-C6-C7-C8 -93°; C6-C7-C8-O9 64°; C7-C8-O9-H18 62°; C7-C8-O10-H19 180°", "relative_energy_kcal_per_mol": 1.48}
{"conformer": "4", "shape": "C5-C6-C7-C8 -91°; C6-C7-C8-O9 63°; C7-C8-O9-H18 -78°; C7-C8-O10-H19 -171°", "relative_energy_kcal_per_mol": 2.60}
{"conformer": "5", "shape": "C5-C6-C7-C8 -97°; C6-C7-C8-O9 172°; C7-C8-O9-H18 174°; C7-C8-O10-H19 146°", "relative_energy_kcal_per_mol": 2.95}

NC(=O)C(O)(O)CCCl:

{"conformer": "1", "shape": "H10-N1-C2-O3 9°; N1-C2-C4-O5 161°; C2-C4-O5-H12 5°; C2-C4-O6-H13 -171°; C2-C4-C7-C8 -164°; hydrogen bond O5-H···O3 2.01 Å", "relative_energy_kcal_per_mol": 0.00}
{"conformer": "2", "shape": "H10-N1-C2-O3 -165°; N1-C2-C4-O5 -164°; C2-C4-O5-H12 -8°; C2-C4-O6-H13 -85°; C2-C4-C7-C8 56°; hydrogen bond O5-H···O3 1.97 Å", "relative_energy_kcal_per_mol": 0.68}
{"conformer": "3", "shape": "H10-N1-C2-O3 162°; N1-C2-C4-O5 169°; C2-C4-O5-H12 -4°; C2-C4-O6-H13 170°; C2-C4-C7-C8 -59°; hydrogen bond O5-H···O3 2.01 Å", "relative_energy_kcal_per_mol": 1.05}
{"conformer": "4", "shape": "H10-N1-C2-O3 -1°; N1-C2-C4-O5 44°; C2-C4-O5-H12 79°; C2-C4-O6-H13 7°; C2-C4-C7-C8 -60°; hydrogen bond O6-H···O3 1.93 Å", "relative_energy_kcal_per_mol": 1.42}
{"conformer": "5", "shape": "H10-N1-C2-O3 171°; N1-C2-C4-O5 -16°; C2-C4-O5-H12 -81°; C2-C4-O6-H13 -26°; C2-C4-C7-C8 -78°; hydrogen bond O6-H···O3 2.09 Å", "relative_energy_kcal_per_mol": 2.18}